**Deprotonation enthalpies, calculated (gas phase, 298.15 K, ±0.02 eV)**

CON1CCOC(N)C1:

ion formed: atom, deprotonation enthalpy (eV)
CON1CCOC([NH-])C1: N, 16.629

CCc1cnccc1N:

CCc1cnccc1[NH-]: N, 15.435

Cc1ccc(CN)nc1:

Cc1ccc(C[NH-])nc1: N, 16.965